Isomers (computed, gas phase, 298.15 K)

C6H8N2O (±0.19 kcal/mol)

isomer: ΔH relative to the lowest isomer listed (kcal/mol)
CO/C=C\C=N/CC#N: 4.8
CO/C=C\C=N\CC#N: 2.4
CO/C=C/C=N\CC#N: 1.7
CO/C=C/C=N/CC#N: 0.0

C6H9FO (±0.4 kcal/mol)

COCC1=C[C@H]1CF: 64.6
C#CCCOCCF: 45.7
C=C[C@H](C=O)CCF: 13.3
CC(=O)C/C=C(/C)F: 0.0

C8H17NO (±0.5 kcal/mol)

CN(C)[C@H]1CCCCOC1: 42.9
C=C(C)C[C@H](CN)CCO: 35.9
CO/C(C)=N/CC(C)(C)C: 22.8
CC(C)(C)C[C@H](C=O)CN: 21.6
CCCC(C)(C)NC(C)=O: 0.0

C10H9FN2OS (±0.7 kcal/mol)

C[S@](=O)c1cc(-c2ccc(F)cc2)n[nH]1: 13.7
Nc1ccc(F)cc1OCc1cnsc1: 0.0

C9H9NO3 (±0.2 kcal/mol)

CC(=O)/C=N\C(=O)Cc1ccco1: 2.6
CC(=O)/C=N/C(=O)Cc1ccco1: 0.0

C13H9BrF4N4O (±0.3 kcal/mol)

C=C(c1c(CC)c(Br)c2nnc(/C=N\O)nc2c1F)C(F)(F)F: 0.9
C=C(c1c(CC)c(Br)c2nnc(/C=N/O)nc2c1F)C(F)(F)F: 0.0

C8H10F3NO2 (±0.2 kcal/mol)

C=C[C@H](NC(C)=O)O/C=C\C(F)(F)F: 1.1
C=C[C@H](NC(C)=O)O/C=C/C(F)(F)F: 0.0

C7H9F2NO3 (±0.2 kcal/mol)

COC[C@H]1C(=O)NC(=O)[C@H]1C(F)F: 3.6
COC[C@H]1C(=O)NC(=O)[C@@H]1C(F)F: 0.0